## Proton affinities, computed (gas phase, 298.15 K, from a machine-learned potential, ±0.4 kcal/mol)

### CC=NCC(C)=O

ion formed	atom	proton affinity (kcal/mol)
CC=[NH+]CC(C)=O	N	225.4

### CC=NCC1CC1

ion formed	atom	proton affinity (kcal/mol)
CC=[NH+]CC1CC1	N	227.6

### CC=NCCN

ion formed	atom	proton affinity (kcal/mol)
CC=[NH+]CCN	N	231.3
CC=NCC[NH3+]	N	227.4